## Calculated conformers (gas phase, atoms numbered as in the SMILES, hydrogens last, machine-learned potential, ±0.004 eV)

### Clc1ccc(-c2cccc(-c3cccs3)c2)cc1

{"conformer": "1", "shape": "C4-C5-C6-C7 38°; C9-C10-C11-C12 -30°", "delta_e_ev": 0.000}
{"conformer": "2", "shape": "C4-C5-C6-C7 -142°; C9-C10-C11-C12 -148°", "delta_e_ev": 0.004}

### C#Cc1cnccc1N(C)C

{"conformer": "1", "shape": "C7-C8-N9-C10 127°", "delta_e_ev": 0.000}
{"conformer": "2", "shape": "C7-C8-N9-C10 -115°", "delta_e_ev": 0.208}

### CC(C)(C)CC(=O)Nc1cccc(Br)c1

{"conformer": "1", "shape": "C1-C2-C5-C6 -62°; C2-C5-C6-O7 -82°; C5-C6-N8-C9 -176°; C6-N8-C9-C10 -7°", "delta_e_ev": 0.000}
{"conformer": "2", "shape": "C1-C2-C5-C6 -55°; C2-C5-C6-O7 -75°; C5-C6-N8-C9 -176°; C6-N8-C9-C10 3°", "delta_e_ev": 0.000}
{"conformer": "3", "shape": "C1-C2-C5-C6 -60°; C2-C5-C6-O7 82°; C5-C6-N8-C9 177°; C6-N8-C9-C10 -172°", "delta_e_ev": 0.007}
{"conformer": "4", "shape": "C1-C2-C5-C6 180°; C2-C5-C6-O7 1°; C5-C6-N8-C9 180°; C6-N8-C9-C10 0°", "delta_e_ev": 0.040}
{"conformer": "5", "shape": "C1-C2-C5-C6 -56°; C2-C5-C6-O7 -19°; C5-C6-N8-C9 176°; C6-N8-C9-C10 -178°", "delta_e_ev": 0.044}

### CS[C@]1(C(O)O)C[C@H](NB(O)O)C[C@@H](NO)[C@]1(O)CNC(C)=O

{"conformer": "1", "shape": "C1-S2-C3-C4 47°; S2-C3-C4-O5 -77°; C3-C4-O5-H28 -79°; C3-C4-O6-H29 175°; C7-C8-N9-B10 80°; S2 on C3 equatorial; C4 on C3 axial; N9 on C8 equatorial; N15 on C14 axial; O18 on C17 equatorial; C19 on C17 axial; hydrogen bond O5-H···O11 2.16 Å; hydrogen bond N15-H···O18 2.18 Å; hydrogen bond O18-H···O6 1.95 Å", "delta_e_ev": 0.000}
{"conformer": "2", "shape": "C1-S2-C3-C4 -77°; S2-C3-C4-O5 70°; C3-C4-O5-H28 -173°; C3-C4-O6-H29 50°; C7-C8-N9-B10 113°; S2 on C3 equatorial; C4 on C3 axial; N9 on C8 equatorial; N15 on C14 axial; O18 on C17 equatorial; C19 on C17 axial; hydrogen bond N15-H···O18 2.23 Å", "delta_e_ev": 0.133}